Bonds broken and formed (computed, gas phase, 298.15 K, bond dissociation enthalpies in kJ/mol, ±2 kJ/mol)

OCN1CCN(F)CC1 + CCl (chloromethane) → CC(O)N1CCN(F)CC1 + Cl (hydrogen chloride)
Broken: C-H in OCN1CCN(F)CC1 399, C-Cl in CCl (chloromethane) 350
Formed: C-C in CC(O)N1CCN(F)CC1 359, H-Cl in Cl (hydrogen chloride) 431
ΔH = 749 - 790 = -41 kJ/mol